## Enthalpies of homolysis (calculated, gas phase, 298.15 K, some bonds left out, ±0.5 kcal/mol)

### CCCC(CCc1ccccc1)OC

| bond | radicals formed | enthalpy of homolysis (kcal/mol) |
| --- | --- | --- |
| C-C | [CH3] + [CH2]CC(CCc1ccccc1)OC | 88.5 |
| C-C | [CH2]C + [CH2]C(CCc1ccccc1)OC | 87.9 |
| C-C | [CH2]CC + CO[CH]CCc1ccccc1 | 84.9 |
| C-C | CCC[CH]OC + [CH2]Cc1ccccc1 | 86.2 |
| C-C | [CH2]C(CCC)OC + [CH2]c1ccccc1 | 77.8 |
| C-C | [CH2]CC(CCC)OC + [c]1ccccc1 | 103.0 |
| C-O | CCC[CH]CCc1ccccc1 + C[O] | 86.4 |
| C-O | CCCC([O])CCc1ccccc1 + [CH3] | 83.1 |
| C-H | [CH2]CCC(CCc1ccccc1)OC + [H] | 101.6 |
| C-H | C[CH]CC(CCc1ccccc1)OC + [H] | 97.6 |
| C-H | CC[CH]C(CCc1ccccc1)OC + [H] | 98.5 |
| C-H | CCC[C](CCc1ccccc1)OC + [H] | 95.0 |
| C-H | CCCC([CH]Cc1ccccc1)OC + [H] | 100.0 |
| C-H | CCCC(C[CH]c1ccccc1)OC + [H] | 87.8 |
| C-H | CCCC(CCc1[c]cccc1)OC + [H] | 112.8 |
| C-H | CCCC(CCc1c[c]ccc1)OC + [H] | 112.1 |
| C-H | CCCC(CCc1cc[c]cc1)OC + [H] | 112.8 |
| C-H | [CH2]OC(CCC)CCc1ccccc1 + [H] | 95.0 |

### NC(=O)c1cc(S)c(F)o1

| bond | radicals formed | enthalpy of homolysis (kcal/mol) |
| --- | --- | --- |
| C-N | [NH2] + O=[C]c1cc(S)c(F)o1 | 99.3 |
| C-S | NC(=O)c1c[c]c(F)o1 + [SH] | 93.9 |
| C-F | NC(=O)c1cc(S)[c]o1 + [F] | 130.8 |
| N-H | [NH]C(=O)c1cc(S)c(F)o1 + [H] | 113.0 |
| C-H | NC(=O)c1[c]c(S)c(F)o1 + [H] | 122.0 |
| S-H | NC(=O)c1cc([S])c(F)o1 + [H] | 77.2 |

### O=[N+]([O-])C1(O)CCOC1

| bond | radicals formed | enthalpy of homolysis (kcal/mol) |
| --- | --- | --- |
| C-O | O=[N+]([O-])[C]1CCOC1 + [OH] | 94.6 |
| O-H | [O]C1([N+](=O)[O-])CCOC1 + [H] | 106.5 |
| C-H | O=[N+]([O-])C1(O)[CH]COC1 + [H] | 100.1 |
| C-H | O=[N+]([O-])C1(O)C[CH]OC1 + [H] | 95.5 |
| C-H | O=[N+]([O-])C1(O)[CH]OCC1 + [H] | 92.6 |
| C-N | O=[N+][O-] + O[C]1CCOC1 | 62.0 |